Conformers (computed, isolated molecules, atoms numbered as in the SMILES, hydrogens last, ±0.1 kcal/mol):

O=C(NC1CCC1)[C@H]1NC[C@@H]2CC[C@H]2S1

conformer	shape	energy above the lowest (kcal/mol)
1	O1-C2-N3-C4 -4°; C2-N3-C4-C5 -52°; O1-C2-C8-N9 -22°; C2 on C8 equatorial; C12 on C11 equatorial; C13 on C14 equatorial	0.00
2	O1-C2-N3-C4 -4°; C2-N3-C4-C5 149°; O1-C2-C8-N9 22°; C2 on C8 equatorial; C12 on C11 equatorial; C13 on C14 equatorial	0.72
3	O1-C2-N3-C4 -9°; C2-N3-C4-C5 -169°; O1-C2-C8-N9 -21°; C2 on C8 equatorial; C12 on C11 equatorial; C13 on C14 equatorial	0.84
4	O1-C2-N3-C4 -1°; C2-N3-C4-C5 -174°; O1-C2-C8-N9 -155°; C2 on C8 equatorial; C12 on C11 equatorial; C13 on C14 equatorial	1.27
5	O1-C2-N3-C4 174°; C2-N3-C4-C5 169°; O1-C2-C8-N9 -28°; C2 on C8 equatorial; C12 on C11 equatorial; C13 on C14 equatorial	1.28

CS[C@]1(P(C)C)CCC[C@H](CN)N1

conformer	shape	energy above the lowest (kcal/mol)
1	C1-S2-C3-P4 -66°; S2-C3-P4-C5 -170°; C9-C10-C11-N12 173°; C10-C11-N12-H32 -73°; S2 on C3 axial; P4 on C3 equatorial; C11 on C10 axial	0.00
2	C1-S2-C3-P4 -179°; S2-C3-P4-C5 55°; C9-C10-C11-N12 179°; C10-C11-N12-H32 -52°; S2 on C3 equatorial; P4 on C3 axial; C11 on C10 equatorial	0.74
3	C1-S2-C3-P4 68°; S2-C3-P4-C5 76°; C9-C10-C11-N12 -179°; C10-C11-N12-H32 -85°; S2 on C3 axial; P4 on C3 equatorial; C11 on C10 axial	0.86
4	C1-S2-C3-P4 67°; S2-C3-P4-C5 75°; C9-C10-C11-N12 70°; C10-C11-N12-H32 -171°; S2 on C3 axial; P4 on C3 equatorial; C11 on C10 axial	2.24
5	C1-S2-C3-P4 -169°; S2-C3-P4-C5 -167°; C9-C10-C11-N12 178°; C10-C11-N12-H32 164°; S2 on C3 equatorial; P4 on C3 axial; C11 on C10 equatorial	2.81